Electron affinities of radicals, calculated (isolated molecules, 298.15 K, ±0.6 kcal/mol)

radical                                    anion                                       electron affinity (kcal/mol)
CCC1CCC2CCOCC2C[N]1                        CCC1CCC2CCOCC2C[N-]1                        24.8
CCC1CCCC(F)(C(C)(C)[Si](C)(C)C([N]O)OC)N1  CCC1CCCC(F)(C(C)(C)[Si](C)(C)C([N-]O)OC)N1  36.9
CCC1CCCC(F)(C(C)(C)[Si](C)(C)C(N[O])OC)N1  CCC1CCCC(F)(C(C)(C)[Si](C)(C)C(N[O-])OC)N1  19.5
CCC1CCCCC[C]1C(=O)c1nn[nH]n1               CCC1CCCCC[C-]1C(=O)c1nn[nH]n1               47.2
CCC1CCCCCC1C(=O)C1=N[N]N=N1                CCC1CCCCCC1C(=O)c1nn[n-]n1                  106.1
CCC1CCCN1C(=O)[C]1CCCC1                    CCC1CCCN1C(=O)[C-]1CCCC1                    29.5
CCC1CCC[N]C1                               CCC1CCC[N-]C1                               17.9